# Conformers of FC(F)(F)c1ccc(CC[C@@H]2C[C@H]3NCCC[C@@H]23)nn1 (calculated, gas phase, atoms numbered as in the SMILES, hydrogens last, ±0.1 kcal/mol)

conformer: shape, energy above the lowest (kcal/mol)
1: F1-C2-C5-C6 3°; C7-C8-C9-C10 -70°; C8-C9-C10-C11 -58°; C9-C10-C11-C12 -64°, 0.00
2: F1-C2-C5-C6 -123°; C7-C8-C9-C10 136°; C8-C9-C10-C11 -64°; C9-C10-C11-C12 -172°; C12 on C13 axial; C11 on C18 axial, 0.09
3: F1-C2-C5-C6 -9°; C7-C8-C9-C10 116°; C8-C9-C10-C11 -61°; C9-C10-C11-C12 -159°; C12 on C13 axial; C11 on C18 axial, 0.20
4: F1-C2-C5-C6 -53°; C7-C8-C9-C10 69°; C8-C9-C10-C11 64°; C9-C10-C11-C12 -75°, 0.41
5: F1-C2-C5-C6 118°; C7-C8-C9-C10 173°; C8-C9-C10-C11 179°; C9-C10-C11-C12 -70°, 0.93